# Calculated conformers (isolated molecules, atoms numbered as in the SMILES, hydrogens last, ±0.1 kcal/mol)

## CP(C)[C@@H]1[C@@H](C=O)[C@H](F)CC[C@H]1NC(=O)c1ncccn1

conformer: shape | energy above the lowest (kcal/mol)
- 1: C1-P2-C4-C5 38°; C4-C5-C6-O7 -120°; C11-C12-N13-C14 -136°; C12-N13-C14-O15 9°; N13-C14-C16-N17 -175°; P2 on C4 equatorial; C6 on C5 equatorial; F9 on C8 equatorial; N13 on C12 equatorial | 0.00
- 2: C1-P2-C4-C5 -30°; C4-C5-C6-O7 32°; C11-C12-N13-C14 62°; C12-N13-C14-O15 -2°; N13-C14-C16-N17 -2°; P2 on C4 equatorial; C6 on C5 equatorial; F9 on C8 equatorial; N13 on C12 equatorial | 0.22
- 3: C1-P2-C4-C5 36°; C4-C5-C6-O7 -119°; C11-C12-N13-C14 -77°; C12-N13-C14-O15 7°; N13-C14-C16-N17 -178°; P2 on C4 equatorial; C6 on C5 equatorial; F9 on C8 equatorial; N13 on C12 equatorial | 0.30
- 4: C1-P2-C4-C5 -169°; C4-C5-C6-O7 -134°; C11-C12-N13-C14 66°; C12-N13-C14-O15 0°; N13-C14-C16-N17 178°; P2 on C4 equatorial; C6 on C5 equatorial; F9 on C8 equatorial; N13 on C12 equatorial | 0.60
- 5: C1-P2-C4-C5 -47°; C4-C5-C6-O7 -133°; C11-C12-N13-C14 -80°; C12-N13-C14-O15 -4°; N13-C14-C16-N17 -179°; P2 on C4 equatorial; C6 on C5 equatorial; F9 on C8 equatorial; N13 on C12 equatorial | 1.96

## CP(C)[C@@H]1[C@H](C=O)[C@@H](F)CC[C@H]1NC(=O)c1ncccn1

- 1: C1-P2-C4-C5 -147°; C4-C5-C6-O7 -135°; C11-C12-N13-C14 -86°; C12-N13-C14-O15 -4°; N13-C14-C16-N17 0°; P2 on C4 equatorial; C6 on C5 axial; F9 on C8 axial; N13 on C12 equatorial | 0.00
- 2: C1-P2-C4-C5 -87°; C4-C5-C6-O7 89°; C11-C12-N13-C14 -159°; C12-N13-C14-O15 2°; N13-C14-C16-N17 3°; P2 on C4 axial; C6 on C5 equatorial; F9 on C8 equatorial; N13 on C12 axial | 0.08
- 3: C1-P2-C4-C5 -83°; C4-C5-C6-O7 -110°; C11-C12-N13-C14 -160°; C12-N13-C14-O15 0°; N13-C14-C16-N17 -177°; P2 on C4 axial; C6 on C5 equatorial; F9 on C8 equatorial; N13 on C12 axial | 0.38
- 4: C1-P2-C4-C5 -50°; C4-C5-C6-O7 -125°; C11-C12-N13-C14 60°; C12-N13-C14-O15 3°; N13-C14-C16-N17 177°; P2 on C4 equatorial; C6 on C5 axial; F9 on C8 axial; N13 on C12 equatorial | 0.46
- 5: C1-P2-C4-C5 -156°; C4-C5-C6-O7 -119°; C11-C12-N13-C14 63°; C12-N13-C14-O15 7°; N13-C14-C16-N17 -178°; P2 on C4 equatorial; C6 on C5 axial; F9 on C8 axial; N13 on C12 equatorial | 1.83

## CP(C)[C@@H]1[C@@H](NC[C@@H]2CCNC2)CCC[C@@H]1OC(=O)[C@H]1CCO1

- 1: C1-P2-C4-C5 -95°; C4-C5-N6-C7 -159°; C5-N6-C7-C8 178°; N6-C7-C8-C9 -59°; C15-C16-O17-C18 86°; P2 on C4 equatorial; N6 on C5 equatorial; O17 on C16 axial | 0.00
- 2: C1-P2-C4-C5 -94°; C4-C5-N6-C7 -166°; C5-N6-C7-C8 176°; N6-C7-C8-C9 180°; C15-C16-O17-C18 85°; P2 on C4 equatorial; N6 on C5 equatorial; O17 on C16 axial | 2.10
- 3: C1-P2-C4-C5 -96°; C4-C5-N6-C7 63°; C5-N6-C7-C8 -174°; N6-C7-C8-C9 -69°; C15-C16-O17-C18 90°; P2 on C4 equatorial; N6 on C5 equatorial; O17 on C16 axial | 2.21
- 4: C1-P2-C4-C5 -117°; C4-C5-N6-C7 65°; C5-N6-C7-C8 -180°; N6-C7-C8-C9 -180°; C15-C16-O17-C18 82°; P2 on C4 equatorial; N6 on C5 equatorial; O17 on C16 axial | 4.45
- 5: C1-P2-C4-C5 -151°; C4-C5-N6-C7 -71°; C5-N6-C7-C8 -177°; N6-C7-C8-C9 -68°; C15-C16-O17-C18 156°; P2 on C4 axial; N6 on C5 axial; O17 on C16 equatorial | 4.76

## CP(C)[C@@H]1[C@@H](NC[C@@H]2CCNC2)CCC[C@H]1OC(=O)[C@H]1CCO1

- 1: C1-P2-C4-C5 -157°; C4-C5-N6-C7 -173°; C5-N6-C7-C8 49°; N6-C7-C8-C9 175°; C15-C16-O17-C18 -80°; P2 on C4 equatorial; N6 on C5 equatorial; O17 on C16 equatorial | 0.00
- 2: C1-P2-C4-C5 -177°; C4-C5-N6-C7 -110°; C5-N6-C7-C8 81°; N6-C7-C8-C9 176°; C15-C16-O17-C18 -174° | 4.47
- 3: C1-P2-C4-C5 87°; C4-C5-N6-C7 63°; C5-N6-C7-C8 176°; N6-C7-C8-C9 -68°; C15-C16-O17-C18 -163° | 5.53
- 4: C1-P2-C4-C5 -59°; C4-C5-N6-C7 -162°; C5-N6-C7-C8 -176°; N6-C7-C8-C9 -67°; C15-C16-O17-C18 -82° | 5.77
- 5: C1-P2-C4-C5 164°; C4-C5-N6-C7 -180°; C5-N6-C7-C8 55°; N6-C7-C8-C9 173°; C15-C16-O17-C18 -87° | 6.42

## CP(C)[C@@H]1[C@H](NC[C@H]2CCNC2)CCC[C@H]1OC(=O)[C@H]1CCO1

- 1: C1-P2-C4-C5 -46°; C4-C5-N6-C7 157°; C5-N6-C7-C8 -174°; N6-C7-C8-C9 64°; C15-C16-O17-C18 -88°; P2 on C4 equatorial; N6 on C5 axial; O17 on C16 equatorial | 0.00
- 2: C1-P2-C4-C5 -56°; C4-C5-N6-C7 162°; C5-N6-C7-C8 -73°; N6-C7-C8-C9 177°; C15-C16-O17-C18 -81°; P2 on C4 equatorial; N6 on C5 axial; O17 on C16 equatorial | 0.34
- 3: C1-P2-C4-C5 163°; C4-C5-N6-C7 69°; C5-N6-C7-C8 172°; N6-C7-C8-C9 171°; C15-C16-O17-C18 -156°; P2 on C4 axial; N6 on C5 equatorial; O17 on C16 axial | 3.80
- 4: C1-P2-C4-C5 19°; C4-C5-N6-C7 68°; C5-N6-C7-C8 47°; N6-C7-C8-C9 60°; C15-C16-O17-C18 -167°; P2 on C4 axial; N6 on C5 equatorial; O17 on C16 axial | 3.94
- 5: C1-P2-C4-C5 -94°; C4-C5-N6-C7 -98°; C5-N6-C7-C8 -168°; N6-C7-C8-C9 179°; C15-C16-O17-C18 -154°; P2 on C4 axial; N6 on C5 equatorial; O17 on C16 axial | 5.15

## CP(C)[C@@H]1[C@@H](OC(F)(F)F)CCCCCN1P(C)C

- 1: C1-P2-C4-C5 -173°; C4-C5-O6-C7 -140°; C5-O6-C7-F8 179°; C15-N16-P17-C18 -50° | 0.00
- 2: C1-P2-C4-C5 -85°; C4-C5-O6-C7 -170°; C5-O6-C7-F8 40°; C15-N16-P17-C18 -65° | 0.28
- 3: C1-P2-C4-C5 71°; C4-C5-O6-C7 -134°; C5-O6-C7-F8 -179°; C15-N16-P17-C18 -48° | 1.97
- 4: C1-P2-C4-C5 -71°; C4-C5-O6-C7 -134°; C5-O6-C7-F8 -57°; C15-N16-P17-C18 125° | 3.01
- 5: C1-P2-C4-C5 72°; C4-C5-O6-C7 -141°; C5-O6-C7-F8 -59°; C15-N16-P17-C18 -46° | 5.04